## Effects of one substituent (computed, isolated molecules, 298.15 K, machine-learned potential, ±0.5 kcal/mol)

### Bond dissociation enthalpy

{"substituent": "cyclobutyl", "molecule": "COCC(c1ccccc1)C1CCC1", "product": "COCC(c1cc[c]cc1)C1CCC1 + [H]", "bond_dissociation_enthalpy_kcal_per_mol": 112.7}
{"substituent": "dihydroxyboryl", "molecule": "COCC(B(O)O)c1ccccc1", "product": "COCC(B(O)O)c1cc[c]cc1 + [H]", "bond_dissociation_enthalpy_kcal_per_mol": 112.8}
{"substituent": "methyl", "molecule": "COCC(C)c1ccccc1", "product": "COCC(C)c1cc[c]cc1 + [H]", "bond_dissociation_enthalpy_kcal_per_mol": 112.9}
{"substituent": "H", "molecule": "COCCc1ccccc1", "product": "COCCc1cc[c]cc1 + [H]", "bond_dissociation_enthalpy_kcal_per_mol": 112.9}
{"substituent": "4-pyridyl", "molecule": "COCC(c1ccccc1)c1ccncc1", "product": "COCC(c1cc[c]cc1)c1ccncc1 + [H]", "bond_dissociation_enthalpy_kcal_per_mol": 113.0}

{"substituent": "nitro", "molecule": "NCC(=O)Nc1cccc([N+](=O)[O-])c1", "product": "N[CH]C(=O)Nc1cccc([N+](=O)[O-])c1 + [H]", "bond_dissociation_enthalpy_kcal_per_mol": 82.7}
{"substituent": "acetyl", "molecule": "CC(=O)c1cccc(NC(=O)CN)c1", "product": "CC(=O)c1cccc(NC(=O)[CH]N)c1 + [H]", "bond_dissociation_enthalpy_kcal_per_mol": 83.8}
{"substituent": "bromo", "molecule": "NCC(=O)Nc1cccc(Br)c1", "product": "N[CH]C(=O)Nc1cccc(Br)c1 + [H]", "bond_dissociation_enthalpy_kcal_per_mol": 85.0}
{"substituent": "dimethylamino", "molecule": "CN(C)c1cccc(NC(=O)CN)c1", "product": "CN(C)c1cccc(NC(=O)[CH]N)c1 + [H]", "bond_dissociation_enthalpy_kcal_per_mol": 85.5}
{"substituent": "cyano", "molecule": "N#Cc1cccc(NC(=O)CN)c1", "product": "N#Cc1cccc(NC(=O)[CH]N)c1 + [H]", "bond_dissociation_enthalpy_kcal_per_mol": 88.0}

### Proton affinity

{"substituent": "nitro", "molecule": "NC(C(=O)OC[N+](=O)[O-])[N+](=O)[O-]", "product": "[NH3+]C(C(=O)OC[N+](=O)[O-])[N+](=O)[O-]", "proton_affinity_kcal_per_mol": 195.6}
{"substituent": "hydroxy", "molecule": "NC(C(=O)OCO)[N+](=O)[O-]", "product": "[NH3+]C(C(=O)OCO)[N+](=O)[O-]", "proton_affinity_kcal_per_mol": 199.3}
{"substituent": "ethyl", "molecule": "CCCOC(=O)C(N)[N+](=O)[O-]", "product": "CCCOC(=O)C([NH3+])[N+](=O)[O-]", "proton_affinity_kcal_per_mol": 202.0}
{"substituent": "cyclopropyl", "molecule": "NC(C(=O)OCC1CC1)[N+](=O)[O-]", "product": "[NH3+]C(C(=O)OCC1CC1)[N+](=O)[O-]", "proton_affinity_kcal_per_mol": 203.1}
{"substituent": "phenyl", "molecule": "NC(C(=O)OCc1ccccc1)[N+](=O)[O-]", "product": "[NH3+]C(C(=O)OCc1ccccc1)[N+](=O)[O-]", "proton_affinity_kcal_per_mol": 204.0}